Computed geometry and vibrations of c1ccc(O[N@@]2C[C@H]2C2CCC2)cc1, C12H15NO (isolated molecules, Å, at the energy minimum)

Harmonic vibrations (cm^-1): 29, 42, 57, 113, 130, 178, 215, 266, 331, 362, 406, 418, 430, 512, 575, 612, 621, 647, 702, 755, 763, 770, 794, 835, 836, 873, 902, 911, 932, 938, 962, 978, 995, 998, 1003, 1015, 1044, 1058, 1088, 1100, 1109, 1124, 1169, 1173, 1186, 1207, 1214, 1247, 1257, 1260, 1262, 1264, 1276, 1288, 1324, 1333, 1351, 1446, 1482, 1491, 1491, 1495, 1518, 1526, 1640, 1647, 3052, 3055, 3070, 3091, 3116, 3123, 3134, 3139, 3140, 3182, 3189, 3202, 3210, 3236, 3238
Zero-point energy: 647 kJ/mol
Entropy at 298.15 K (vibrations below 60 cm^-1 counted as 60): 460.5 J/(mol K)
Rotational constants (GHz): 1.126, 0.487, 0.402

29
c1ccc(O[N@@]2C[C@H]2C2CCC2)cc1
H 0.4958 1.6875 3.4902
C -1.2039 0.4482 1.1991
H -1.4777 0.7646 0.1958
H 0.8006 1.2848 1.0487
H 3.0124 0.2195 1.1787
C 1.0925 -0.7816 1.4939
C -0.2260 -1.3937 -1.6232
H -2.1493 -0.5087 -4.2834
C 2.5632 -0.7528 1.3242
C -1.2365 -1.4463 -2.5813
H -0.2698 0.0946 3.6533
H -1.6253 -0.5405 1.3868
H -1.4305 2.4447 2.0659
H -0.1263 -2.1653 -0.8776
C 0.5541 0.6738 -2.6099
C -1.4724 1.4037 2.3820
C 0.2963 0.4786 1.5789
C 0.6652 -0.3276 -1.6464
O 1.6851 -0.1580 -0.7499
H -2.3732 1.2463 2.9698
H 3.1962 -1.5139 1.7548
N 1.7271 -1.2218 0.2163
H 0.6600 -1.6303 2.0119
C -1.3622 -0.4560 -3.5456
H -1.9295 -2.2759 -2.5660
H -0.5424 1.3825 -4.2999
C -0.4588 0.6047 -3.5539
C -0.1277 0.9493 2.9908
H 1.2630 1.4896 -2.6040